Calculated geometry (gas phase, Å, at the energy minimum)

27
C11H13FO2
H 1.96 1.82 1.22
H 3.67 -2.58 1.01
C 0.25 -0.86 -0.20
H 0.56 -0.14 1.80
O 3.37 -0.75 -0.02
O 1.82 1.51 -0.83
H 0.79 -0.88 -1.15
C -2.16 -0.55 0.45
C -1.32 0.72 -1.40
H 0.11 -1.89 0.13
C 1.09 -0.12 0.84
H 2.26 -2.56 -0.17
C -1.10 -0.23 -0.40
C 2.44 -0.75 1.09
H 2.58 0.94 -0.91
H -2.02 -1.29 1.23
H 0.35 1.88 0.49
C -3.41 0.05 0.31
H -0.50 1.00 -2.04
H -4.24 -0.20 0.96
C 2.91 -2.00 0.50
H 2.92 -0.44 2.01
C -2.56 1.34 -1.55
F -4.78 1.57 -0.84
C -3.58 0.98 -0.69
C 1.30 1.35 0.47
H -2.73 2.07 -2.32
SMILES: OC[C@@H](Cc1ccc(F)cc1)[C@H]1CO1